Relaxed molecules: computed positions (Å); atoms in the order of the SMILES, hydrogens last

atom x y z
C1 -3.045 0.290 -1.906
C2 -1.762 0.260 -2.255
C3 -0.612 0.056 -1.313
C4 0.151 -1.185 -1.679
C5 1.378 -1.172 -2.192
O6 -1.143 -0.052 0.009
C7 -0.305 0.130 1.042
C8 1.005 0.418 1.014
C9 1.791 0.615 2.240
C10 1.124 0.469 3.588
O11 2.976 0.890 2.161
H12 -3.349 0.179 -0.877
H13 -3.812 0.430 -2.654
H14 -1.469 0.366 -3.293
H15 0.051 0.926 -1.363
H16 -0.387 -2.114 -1.535
H17 1.918 -0.245 -2.335
H18 1.876 -2.085 -2.484
H19 -0.840 0.020 1.975
H20 1.564 0.509 0.095
H21 0.733 -0.540 3.715
H22 1.860 0.671 4.358
H23 0.293 1.166 3.689

Bonds of each atom but hydrogen, with their lengths:
C1: C2 1.330, H12 1.079, H13 1.080
C2: C1 1.330, C3 1.500, H14 1.084
C3: C2 1.500, C4 1.502, O6 1.429, H15 1.095
C4: C3 1.502, C5 1.330, H16 1.083
C5: C4 1.330, H17 1.082, H18 1.080
O6: C3 1.429, C7 1.343
C7: O6 1.343, C8 1.342, H19 1.081
C8: C7 1.342, C9 1.470, H20 1.080
C9: C8 1.470, C10 1.511, O11 1.219
C10: C9 1.511, H21 1.090, H22 1.084, H23 1.089
O11: C9 1.219

Double bonds: C1=C2, C4=C5, C7=C8, C9=O11

SMILES: C=CC(C=C)O/C=C/C(C)=O

---

atom x y z
C1 -2.152 -2.689 0.110
N2 -1.145 -1.690 -0.195
C3 -0.865 -1.677 -1.622
C4 -1.581 -0.379 0.244
C5 -0.493 0.682 0.201
O6 -0.801 1.842 -0.054
C7 0.860 0.257 0.519
C8 1.885 1.131 0.571
O9 3.117 0.704 0.874
C10 1.785 2.618 0.295
O11 3.066 3.216 0.496
H12 -3.113 -2.480 -0.386
H13 -2.321 -2.724 1.185
H14 -1.805 -3.667 -0.217
H15 -0.087 -0.948 -1.841
H16 -1.757 -1.424 -2.215
H17 -0.510 -2.658 -1.930
H18 -1.901 -0.453 1.287
H19 -2.432 0.005 -0.338
H20 1.041 -0.788 0.716
H21 3.684 1.493 0.852
H22 1.482 2.778 -0.737
H23 1.020 3.066 0.923
H24 3.021 3.789 1.262

Bonds of each atom but hydrogen, with their lengths:
C1: N2 1.451, H12 1.101, H13 1.089, H14 1.088
N2: C1 1.451, C3 1.454, C4 1.450
C3: N2 1.454, H15 1.088, H16 1.101, H17 1.088
C4: N2 1.450, C5 1.520, H18 1.093, H19 1.100
C5: C4 1.520, O6 1.227, C7 1.453
O6: C5 1.227
C7: C5 1.453, C8 1.348, H20 1.079
C8: C7 1.348, O9 1.339, C10 1.516
O9: C8 1.339, H21 0.972
C10: C8 1.516, O11 1.428, H22 1.087, H23 1.086
O11: C10 1.428, H24 0.958

Double bonds: C5=O6, C7=C8

SMILES: CN(C)CC(=O)/C=C(/O)CO